# Conformers, calculated (isolated molecules, atoms numbered as in the SMILES, hydrogens last, from a machine-learned potential, ±0.1 kcal/mol)

## O=CC[C@@H](C=O)c1ccc(Cl)cc1

conformer,shape,ΔE (kcal/mol)
1,O1-C2-C3-C4 8°; C2-C3-C4-C5 68°; C3-C4-C5-O6 16°; C3-C4-C7-C8 114°,0.00
2,O1-C2-C3-C4 -9°; C2-C3-C4-C5 160°; C3-C4-C5-O6 -1°; C3-C4-C7-C8 103°,0.15
3,O1-C2-C3-C4 5°; C2-C3-C4-C5 -60°; C3-C4-C5-O6 -29°; C3-C4-C7-C8 91°,1.93
4,O1-C2-C3-C4 -121°; C2-C3-C4-C5 -70°; C3-C4-C5-O6 -1°; C3-C4-C7-C8 94°,3.08

## CO[C@@](O)(CC(=O)O)CS(C)(=O)=O

conformer,shape,ΔE (kcal/mol)
1,C1-O2-C3-O4 -53°; O2-C3-O4-H17 -71°; O2-C3-C5-C6 48°; C3-C5-C6-O7 65°; C5-C6-O8-H20 -180°; hydrogen bond O4-H···O13 1.88 Å,0.00
2,C1-O2-C3-O4 -59°; O2-C3-O4-H17 -72°; O2-C3-C5-C6 172°; C3-C5-C6-O7 -133°; C5-C6-O8-H20 -6°; hydrogen bond O4-H···O12 1.82 Å; hydrogen bond O8-H···O4 1.84 Å,1.51
3,C1-O2-C3-O4 -53°; O2-C3-O4-H17 -72°; O2-C3-C5-C6 -168°; C3-C5-C6-O7 118°; C5-C6-O8-H20 179°; hydrogen bond O4-H···O12 1.87 Å,2.41
4,C1-O2-C3-O4 -58°; O2-C3-O4-H17 149°; O2-C3-C5-C6 176°; C3-C5-C6-O7 73°; C5-C6-O8-H20 10°; hydrogen bond O4-H···O7 2.03 Å; hydrogen bond O8-H···O12 1.86 Å,2.52
5,C1-O2-C3-O4 -51°; O2-C3-O4-H17 -69°; O2-C3-C5-C6 -177°; C3-C5-C6-O7 -61°; C5-C6-O8-H20 -180°; hydrogen bond O4-H···O12 1.86 Å,3.83

## COC(=O)c1cccc(C(=O)CF)c1

conformer,shape,ΔE (kcal/mol)
1,C1-O2-C3-O4 -1°; O2-C3-C5-C6 178°; C8-C9-C10-O11 -14°; C9-C10-C12-F13 -42°,0.00
2,C1-O2-C3-O4 0°; O2-C3-C5-C6 0°; C8-C9-C10-O11 0°; C9-C10-C12-F13 -180°,0.01
3,C1-O2-C3-O4 0°; O2-C3-C5-C6 -180°; C8-C9-C10-O11 -164°; C9-C10-C12-F13 41°,0.16
4,C1-O2-C3-O4 -1°; O2-C3-C5-C6 0°; C8-C9-C10-O11 162°; C9-C10-C12-F13 -39°,0.62

## C1CC[C@@H]2[C@@H](C1)[C@H]1CCCN[C@H]21

conformer,shape,ΔE (kcal/mol)
1,differs in other angles,0.00
2,differs in other angles,2.31
3,differs in other angles,4.73

## CCCC(=S)B(O)O

conformer,shape,ΔE (kcal/mol)
1,C1-C2-C3-C4 -177°; C2-C3-C4-S5 -101°; C3-C4-B6-O7 -177°; C4-B6-O7-H16 0°; C4-B6-O8-H17 179°,0.00
2,C1-C2-C3-C4 -69°; C2-C3-C4-S5 106°; C3-C4-B6-O7 -4°; C4-B6-O7-H16 -179°; C4-B6-O8-H17 1°,0.39
3,C1-C2-C3-C4 62°; C2-C3-C4-S5 82°; C3-C4-B6-O7 175°; C4-B6-O7-H16 1°; C4-B6-O8-H17 -179°,0.83
4,C1-C2-C3-C4 64°; C2-C3-C4-S5 83°; C3-C4-B6-O7 179°; C4-B6-O7-H16 0°; C4-B6-O8-H17 2°,4.16

## O=C(/C=C/C(O)O)Cc1ccccc1

conformer,shape,ΔE (kcal/mol)
1,O1-C2-C3-C4 1°; C3-C4-C5-O6 0°; C4-C5-O6-H18 180°; C4-C5-O7-H19 -54°; O1-C2-C8-C9 110°,0.00
2,O1-C2-C3-C4 4°; C3-C4-C5-O6 -2°; C4-C5-O6-H18 179°; C4-C5-O7-H19 55°; O1-C2-C8-C9 111°,0.09
3,O1-C2-C3-C4 -179°; C3-C4-C5-O6 2°; C4-C5-O6-H18 -180°; C4-C5-O7-H19 -55°; O1-C2-C8-C9 -106°,0.10
4,O1-C2-C3-C4 -179°; C3-C4-C5-O6 1°; C4-C5-O6-H18 -179°; C4-C5-O7-H19 -58°; O1-C2-C8-C9 104°,0.28